## Calculated conformers (isolated molecules, atoms numbered as in the SMILES, hydrogens last, from a machine-learned potential, ±0.4 kJ/mol)

### C1CC1[C@H]1CC[C@H]1[C@@H]1CO1

conformer	shape	energy above the lowest (kJ/mol)
1	C2-C3-C4-C5 102°; C6-C7-C8-C9 -102°	0.0
2	C2-C3-C4-C5 164°; C6-C7-C8-C9 16°	1.2
3	C2-C3-C4-C5 97°; C6-C7-C8-C9 20°	3.9
4	C2-C3-C4-C5 -20°; C6-C7-C8-C9 22°	6.0
5	C2-C3-C4-C5 85°; C6-C7-C8-C9 137°	6.3

### C1CC1[C@H]1CC[C@@H]1[C@H]1CO1

conformer	shape	energy above the lowest (kJ/mol)
1	C2-C3-C4-C5 150°; C6-C7-C8-C9 -136°	0.0
2	C2-C3-C4-C5 -64°; C6-C7-C8-C9 -129°	1.2
3	C2-C3-C4-C5 -143°; C6-C7-C8-C9 98°	2.0
4	C2-C3-C4-C5 164°; C6-C7-C8-C9 100°	2.6
5	C2-C3-C4-C5 36°; C6-C7-C8-C9 104°	4.1

### C1CC1[C@H]1CC[C@@H]1[C@@H]1CO1

conformer	shape	energy above the lowest (kJ/mol)
1	C2-C3-C4-C5 94°; C6-C7-C8-C9 28°	0.0
2	C2-C3-C4-C5 -37°; C6-C7-C8-C9 29°	3.0
3	C2-C3-C4-C5 163°; C6-C7-C8-C9 159°	3.4
4	C2-C3-C4-C5 -139°; C6-C7-C8-C9 28°	3.8
5	C2-C3-C4-C5 -72°; C6-C7-C8-C9 147°	6.5

### C=C(C)CC(=N)O

conformer	shape	energy above the lowest (kJ/mol)
1	C1-C2-C4-C5 -105°; C2-C4-C5-N6 21°; C4-C5-O7-H16 -177°	0.0
2	C1-C2-C4-C5 122°; C2-C4-C5-N6 117°; C4-C5-O7-H16 180°	5.2
3	C1-C2-C4-C5 -109°; C2-C4-C5-N6 -133°; C4-C5-O7-H16 -8°	9.3